Molecules relaxed and distorted, calculated positions (Å). Atoms in the order of the SMILES, hydrogens last

## NC[C@@H](COc1ccccc1)c1ccco1

4.715 eV higher:
{"atoms": ["N", "C", "C", "C", "O", "C", "C", "C", "C", "C", "C", "C", "C", "C", "C", "O", "H", "H", "H", "H", "H", "H", "H", "H", "H", "H", "H", "H", "H", "H", "H"],
 "positions": [[-1.452, 2.297, 2.399], [-0.637, 1.21, 1.866], [-1.007, 0.951, 0.407], [-0.082, -0.075, -0.226], [1.226, 0.471, -0.222], [2.223, -0.297, -0.743], [2.04, -1.582, -1.247], [3.139, -2.279, -1.75], [4.402, -1.71, -1.758], [4.572, -0.422, -1.254], [3.492, 0.283, -0.749], [-2.089, 0.338, 0.442], [-3.535, 1.063, -0.261], [-4.607, 0.139, -0.036], [-4.063, -0.909, 0.626], [-2.732, -0.708, 0.83], [-2.425, 2.019, 2.433], [-1.174, 2.512, 3.347], [-0.736, 0.267, 2.419], [0.408, 1.51, 1.908], [-0.915, 1.892, -0.139], [-0.105, -1.008, 0.346], [-0.398, -0.289, -1.25], [1.067, -2.047, -1.251], [2.992, -3.279, -2.137], [5.246, -2.259, -2.149], [5.551, 0.037, -1.254], [3.606, 1.283, -0.354], [-3.58, 2.018, -0.754], [-5.637, 0.243, -0.327], [-4.461, -1.833, 1.004]]}

Relaxed:
{"atoms": ["N", "C", "C", "C", "O", "C", "C", "C", "C", "C", "C", "C", "C", "C", "C", "O", "H", "H", "H", "H", "H", "H", "H", "H", "H", "H", "H", "H", "H", "H", "H"],
 "positions": [[-1.452, 2.297, 2.399], [-0.637, 1.21, 1.866], [-1.007, 0.951, 0.407], [-0.082, -0.075, -0.226], [1.226, 0.471, -0.222], [2.223, -0.297, -0.743], [2.04, -1.582, -1.247], [3.139, -2.279, -1.75], [4.402, -1.71, -1.758], [4.572, -0.422, -1.254], [3.492, 0.283, -0.749], [-2.422, 0.506, 0.28], [-3.535, 1.063, -0.261], [-4.607, 0.139, -0.036], [-4.063, -0.909, 0.626], [-2.732, -0.708, 0.83], [-2.425, 2.019, 2.433], [-1.174, 2.512, 3.347], [-0.736, 0.267, 2.419], [0.408, 1.51, 1.908], [-0.915, 1.892, -0.139], [-0.105, -1.008, 0.346], [-0.398, -0.289, -1.25], [1.067, -2.047, -1.251], [2.992, -3.279, -2.137], [5.246, -2.259, -2.149], [5.551, 0.037, -1.254], [3.606, 1.283, -0.354], [-3.58, 2.018, -0.754], [-5.637, 0.243, -0.327], [-4.461, -1.833, 1.004]]}

## ClC(Cl)C1CC1

0.673 eV higher:
{"atoms": ["Cl", "C", "Cl", "C", "C", "C", "H", "H", "H", "H", "H", "H"],
 "positions": [[-0.454, -1.683, -1.859], [-0.173, -1.319, -0.362], [0.834, -2.582, 0.384], [0.472, 0.016, -0.248], [0.264, 0.787, 1.022], [-0.418, 1.224, -0.245], [-1.131, -1.348, 0.148], [1.432, 0.093, -0.739], [1.091, 1.373, 1.39], [-0.344, 0.326, 1.786], [-0.057, 2.109, -0.745], [-1.482, 1.056, -0.327]]}

Relaxed:
{"atoms": ["Cl", "C", "Cl", "C", "C", "C", "H", "H", "H", "H", "H", "H"],
 "positions": [[-0.492, -1.732, -2.063], [-0.173, -1.319, -0.362], [0.834, -2.582, 0.384], [0.472, 0.016, -0.248], [0.264, 0.787, 1.022], [-0.418, 1.224, -0.245], [-1.131, -1.348, 0.148], [1.432, 0.093, -0.739], [1.091, 1.373, 1.39], [-0.344, 0.326, 1.786], [-0.057, 2.109, -0.745], [-1.482, 1.056, -0.327]]}

## C#Cc1ccc(C=O)o1

Relaxed:
{"atoms": ["C", "C", "C", "C", "C", "C", "C", "O", "O", "H", "H", "H", "H"],
 "positions": [[-1.936, 2.508, -1.474], [-1.364, 1.571, -0.975], [-0.708, 0.462, -0.396], [-1.119, -0.82, -0.157], [-0.021, -1.484, 0.446], [0.98, -0.56, 0.532], [2.343, -0.62, 1.045], [2.824, -1.622, 1.526], [0.574, 0.635, 0.019], [-2.436, 3.335, -1.914], [-2.089, -1.22, -0.39], [0.043, -2.504, 0.78], [2.912, 0.32, 0.961]]}

0.364 eV higher:
{"atoms": ["C", "C", "C", "C", "C", "C", "C", "O", "O", "H", "H", "H", "H"],
 "positions": [[-1.919, 2.514, -1.494], [-1.371, 1.586, -0.957], [-0.681, 0.441, -0.502], [-1.129, -0.767, -0.172], [-0.021, -1.458, 0.528], [0.956, -0.524, 0.558], [2.345, -0.624, 1.056], [2.824, -1.636, 1.518], [0.566, 0.675, -0.012], [-2.402, 3.357, -1.889], [-2.086, -1.185, -0.336], [0.005, -2.579, 0.72], [2.89, 0.312, 0.967]]}

## CC(C)(C)[C@H]1C=C[C@@H](C2CC2)C=C1

6.629 eV higher:
{"atoms": ["C", "C", "C", "C", "C", "C", "C", "C", "C", "C", "C", "C", "C", "H", "H", "H", "H", "H", "H", "H", "H", "H", "H", "H", "H", "H", "H", "H", "H", "H", "H", "H", "H"],
 "positions": [[-2.017, -0.624, 0.569], [-1.347, 0.39, 1.65], [-1.571, -0.419, 3.086], [-2.35, 1.679, 1.699], [0.088, 0.774, 1.341], [0.883, -0.339, 1.347], [1.741, -0.726, 0.12], [1.753, 0.082, -1.158], [1.229, -0.719, -2.126], [2.111, -1.979, -2.786], [1.562, -0.74, -3.431], [0.801, 1.352, -1.009], [0.092, 1.635, 0.09], [-1.337, -1.362, 0.417], [-1.776, -0.011, -0.438], [-2.978, -0.907, 0.553], [-1.161, 0.301, 3.714], [-0.931, -1.326, 2.997], [-2.565, -0.609, 3.318], [-2.447, 2.082, 0.687], [-2.044, 2.398, 2.356], [-3.544, 1.27, 1.95], [0.295, 1.442, 2.248], [1.058, -0.932, 2.158], [2.442, -1.568, 0.207], [2.78, 0.423, -1.421], [0.166, -1.182, -2.033], [3.099, -1.88, -2.53], [1.827, -2.757, -3.169], [2.249, 0.212, -3.787], [0.885, -0.742, -4.394], [0.982, 1.986, -1.85], [-0.311, 2.588, 0.143]]}

Relaxed:
{"atoms": ["C", "C", "C", "C", "C", "C", "C", "C", "C", "C", "C", "C", "C", "H", "H", "H", "H", "H", "H", "H", "H", "H", "H", "H", "H", "H", "H", "H", "H", "H", "H", "H", "H"],
 "positions": [[-1.947, -0.524, 0.47], [-1.444, 0.397, 1.577], [-1.513, -0.334, 2.918], [-2.346, 1.629, 1.661], [0.026, 0.845, 1.303], [0.985, -0.311, 1.301], [1.722, -0.673, 0.25], [1.696, 0.032, -1.072], [1.192, -0.884, -2.172], [2.148, -1.842, -2.819], [1.644, -0.646, -3.582], [0.888, 1.293, -1.009], [0.153, 1.653, 0.044], [-1.333, -1.424, 0.399], [-1.925, -0.022, -0.498], [-2.975, -0.828, 0.672], [-1.089, 0.275, 3.718], [-0.98, -1.283, 2.89], [-2.552, -0.547, 3.173], [-2.432, 2.135, 0.7], [-1.966, 2.343, 2.394], [-3.35, 1.333, 1.968], [0.285, 1.495, 2.15], [1.075, -0.878, 2.219], [2.381, -1.531, 0.329], [2.726, 0.296, -1.343], [0.174, -1.225, -2.037], [3.174, -1.824, -2.479], [1.783, -2.816, -3.107], [2.336, 0.167, -3.75], [0.942, -0.818, -4.383], [0.914, 1.929, -1.886], [-0.394, 2.587, 0.001]]}